Enthalpies of isomers (computed, isolated molecules, 298.15 K, ±0.3 kcal/mol)

C14H23F2NO:

| isomer | enthalpy above the lowest of these (kcal/mol) |
| --- | --- |
| O[C@@H](C1CCCC1)[C@@H]1C[C@H](C(F)F)[C@H]2CNC[C@H]12 | 12.6 |
| O[C@@H](C1CCCC1)[C@@H]1C[C@@H](C(F)F)[C@@H]2CNC[C@H]12 | 1.9 |
| O[C@@H](C1CCCC1)[C@@H]1C[C@@H](C(F)F)[C@H]2CNC[C@@H]12 | 2.5 |
| O[C@@H](C1CCCC1)[C@@H]1C[C@H](C(F)F)[C@H]2CNC[C@@H]12 | 0.0 |

C15H19N5O2:

| isomer | enthalpy above the lowest of these (kcal/mol) |
| --- | --- |
| COc1[nH]c(/C=N\c2nnon2)c2c1[C@@H]1CCCCC[C@@H]1C2 | 2.0 |
| COc1[nH]c(/C=N/c2nnon2)c2c1[C@@H]1CCCCC[C@H]1C2 | 0.0 |
| COc1[nH]c(/C=N\c2nnon2)c2c1[C@@H]1CCCCC[C@H]1C2 | 2.7 |
| COc1[nH]c(/C=N/c2nnon2)c2c1[C@@H]1CCCCC[C@@H]1C2 | 0.8 |

C14H17ClS:

| isomer | enthalpy above the lowest of these (kcal/mol) |
| --- | --- |
| C=C[C@@H](S/C=C/C(C)C)c1ccc(Cl)cc1 | 0.1 |
| C=C[C@@H](S/C=C\C(C)C)c1ccc(Cl)cc1 | 0.0 |

C12H12O3:

| isomer | enthalpy above the lowest of these (kcal/mol) |
| --- | --- |
| COC(=O)/C=C/C=C\Oc1ccccc1 | 0.4 |
| COC(=O)/C=C\C=C/Oc1ccccc1 | 1.2 |
| COC(=O)/C=C/C=C/Oc1ccccc1 | 0.0 |
| COC(=O)/C=C\C=C\Oc1ccccc1 | 1.4 |

C17H26N4O2:

| isomer | enthalpy above the lowest of these (kcal/mol) |
| --- | --- |
| NC(=O)[C@@H]1CCC[C@@]2(/C=N\O)CC[C@@H](CCc3cnc[nH]3)C[C@H]12 | 10.6 |
| NC(=O)[C@@H]1CCC[C@@]2(/C=N\O)CC[C@H](CCc3cnc[nH]3)C[C@H]12 | 3.1 |
| NC(=O)[C@@H]1CCC[C@]2(/C=N/O)CC[C@@H](CCc3cnc[nH]3)C[C@@H]12 | 0.0 |
| NC(=O)[C@@H]1CCC[C@@]2(/C=N/O)CC[C@H](CCc3cnc[nH]3)C[C@H]12 | 2.2 |

C14H24BrFN4O2:

| isomer | enthalpy above the lowest of these (kcal/mol) |
| --- | --- |
| CO[C@@]1(/N=C/[C@@H]2CCCN2)NCC[C@@]2(Br)COCNC[C@@]21F | 4.2 |
| CO[C@@]1(/N=C/[C@H]2CCCN2)NCC[C@@]2(Br)COCNC[C@]21F | 8.1 |
| CO[C@@]1(/N=C/[C@@H]2CCCN2)NCC[C@]2(Br)COCNC[C@@]21F | 3.4 |
| CO[C@@]1(/N=C/[C@H]2CCCN2)NCC[C@@]2(Br)COCNC[C@@]21F | 0.0 |

C15H25NOS:

| isomer | enthalpy above the lowest of these (kcal/mol) |
| --- | --- |
| O=C(C[C@@H]1CCCSC1)[C@@H]1CC[C@@H]2CCNC[C@@H]21 | 4.6 |
| O=C(C[C@@H]1CCCSC1)[C@H]1CC[C@@H]2CCNC[C@H]21 | 0.0 |
| O=C(C[C@@H]1CCCSC1)[C@H]1CC[C@@H]2CCNC[C@@H]21 | 0.1 |
| O=C(C[C@@H]1CCCSC1)[C@@H]1CC[C@H]2CCNC[C@H]21 | 1.4 |

C12H14N4O4S3:

| isomer | enthalpy above the lowest of these (kcal/mol) |
| --- | --- |
| COc1cnc(NS(=O)(=O)[C@@H]2NC[C@@H]3CS[C@@H]3S2)c2oncc12 | 2.7 |
| COc1cnc(NS(=O)(=O)[C@@H]2NC[C@H]3CS[C@@H]3S2)c2oncc12 | 7.7 |
| COc1cnc(NS(=O)(=O)[C@@H]2NC[C@H]3CS[C@H]3S2)c2oncc12 | 0.0 |
| COc1cnc(NS(=O)(=O)[C@@H]2NC[C@@H]3CS[C@H]3S2)c2oncc12 | 6.6 |